**Heats of reaction, computed (isolated molecules, 298.15 K, machine-learned potential, ±0.6 kcal/mol)**

| reaction | reaction enthalpy (kcal/mol) |
| --- | --- |
| N#Cc1ncc(N)cn1 + O[N+](=O)[O-] (nitric acid) = N#Cc1ncc(N)c([N+](=O)[O-])n1 + O (water) | -27.1 |
| N#Cc1ncc(N)cn1 + C (methane) = C#N (hydrogen cyanide) + Cc1ncc(N)cn1 | 2.9 |
| N#Cc1ncc(N)cn1 + ClCl (chlorine) = N#Cc1ncc(N)c(Cl)n1 + Cl (hydrogen chloride) | -31.3 |
| N#Cc1ncc(N)cn1 + O (water) = NC(=O)c1ncc(N)cn1 | -21.2 |
| N#Cc1ncc(O)cn1 + ClCl (chlorine) = N#Cc1ncc(O)c(Cl)n1 + Cl (hydrogen chloride) | -31.5 |
| N#Cc1ncc(O)cn1 + C (methane) = C#N (hydrogen cyanide) + Cc1ncc(O)cn1 | 1.6 |
| N#Cc1ncc(O)cn1 + O[N+](=O)[O-] (nitric acid) = N#Cc1ncc(O)c([N+](=O)[O-])n1 + O (water) | -28.1 |
| N#Cc1ncc(O)cn1 + O (water) = NC(=O)c1ncc(O)cn1 | -21.9 |
| N#Cc1ncc(S)cn1 + O[N+](=O)[O-] (nitric acid) = N#Cc1ncc(S)c([N+](=O)[O-])n1 + O (water) | -22.7 |
| N#Cc1ncc(S)cn1 + C (methane) = C#N (hydrogen cyanide) + Cc1ncc(S)cn1 | 0.9 |
| N#Cc1ncc(S)cn1 + ClCl (chlorine) = N#Cc1ncc(S)c(Cl)n1 + Cl (hydrogen chloride) | -30.0 |
| N#Cc1ncc(S)cn1 + O (water) = NC(=O)c1ncc(S)cn1 | -22.1 |